Relaxed molecules, calculated positions (Å). Atoms in the order of the SMILES, hydrogens last

## C=C(C)[C@H]1CC[C@@H]1CCl

atom x y z
C1 0.381 2.065 -0.846
C2 0.815 1.228 0.099
C3 1.845 1.630 1.113
C4 0.315 -0.174 0.234
C5 -0.467 -0.573 1.514
C6 -1.315 -1.518 0.636
C7 -0.890 -0.684 -0.588
C8 -0.590 -1.385 -1.883
Cl9 -2.079 -2.091 -2.585
H10 0.765 3.074 -0.914
H11 -0.361 1.768 -1.574
H12 2.169 2.658 0.965
H13 2.718 0.978 1.053
H14 1.445 1.535 2.124
H15 1.153 -0.870 0.113
H16 -1.056 0.270 1.875
H17 0.093 -1.003 2.341
H18 -2.378 -1.601 0.846
H19 -0.879 -2.516 0.593
H20 -1.600 0.126 -0.753
H21 -0.183 -0.708 -2.630
H22 0.101 -2.211 -1.733

Bonds of each atom but hydrogen, with their lengths:
C1: C2 1.335, H10 1.082, H11 1.081
C2: C1 1.335, C3 1.500, C4 1.495
C3: C2 1.500, H12 1.088, H13 1.091, H14 1.091
C4: C2 1.495, C5 1.552, C7 1.545, H15 1.096
C5: C4 1.552, C6 1.544, H16 1.090, H17 1.087
C6: C5 1.544, C7 1.541, H18 1.087, H19 1.090
C7: C4 1.545, C6 1.541, C8 1.503, H20 1.090
C8: C7 1.503, Cl9 1.791, H21 1.087, H22 1.087
Cl9: C8 1.791

Double bond: C1=C2

## O=C(O)C/C=C/OP(=O)(O)O

atom x y z
O1 -2.765 -0.470 -2.096
C2 -2.288 0.632 -2.110
O3 -2.936 1.705 -2.609
C4 -0.918 1.012 -1.610
C5 -0.224 -0.120 -0.930
C6 0.240 -0.004 0.306
O7 0.857 -1.082 0.921
P8 1.784 -0.835 2.178
O9 1.359 0.232 3.071
O10 3.207 -0.657 1.527
O11 1.884 -2.279 2.792
H12 -3.793 1.384 -2.919
H13 -1.020 1.876 -0.953
H14 -0.355 1.356 -2.481
H15 -0.114 -1.055 -1.458
H16 0.155 0.882 0.920
H17 3.771 -0.100 2.069
H18 1.153 -2.473 3.384

Bonds of each atom but hydrogen, with their lengths:
O1: C2 1.201
C2: O1 1.201, O3 1.349, C4 1.507
O3: C2 1.349, H12 0.966
C4: C2 1.507, C5 1.492, H13 1.090, H14 1.093
C5: C4 1.492, C6 1.325, H15 1.079
C6: C5 1.325, O7 1.386, H16 1.081
O7: C6 1.386, P8 1.581
P8: O7 1.581, O9 1.455, O10 1.575, O11 1.572
O9: P8 1.455
O10: P8 1.575, H17 0.960
O11: P8 1.572, H18 0.960

Double bonds: O1=C2, C5=C6, P8=O9

C5=C6 E: C4 and O7 on opposite sides